Computed acidities of C#CCC1C=C([Si](C)(C)C)C1 (gas phase, 298.15 K, ±0.5 kcal/mol)

| ion formed | atom | deprotonation enthalpy (kcal/mol) |
| --- | --- | --- |
| [C-]#CCC1C=C([Si](C)(C)C)C1 | C | 377.6 |